## Bond dissociation enthalpies of CC(C)(C)CNC(=O)NCCO, computed (gas phase, 298.15 K, from a machine-learned potential, ±0.02 eV)

bond: radicals formed; bond dissociation enthalpy (eV)
C-C: C[C](C)C + [CH2]NC(=O)NCCO; 3.532
C-C: [CH2]NC(=O)NCC(C)(C)C + [CH2]O; 3.577
C-C: [CH3] + C[C](C)CNC(=O)NCCO; 3.808
C-H: CC(C)(C)CNC(=O)NC[CH]O + [H]; 3.987
C-N: CC(C)(C)CNC([NH])=O + [CH2]CO; 4.008
C-N: [CH2]C(C)(C)C + [NH]C(=O)NCCO; 4.021
C-H: CC(C)(C)CNC(=O)N[CH]CO + [H]; 4.063
C-N: CC(C)(C)CN[C]=O + [NH]CCO; 4.073
C-N: CC(C)(C)C[NH] + O=[C]NCCO; 4.107
C-H: CC(C)(C)[CH]NC(=O)NCCO + [H]; 4.138
C-O: [CH2]CNC(=O)NCC(C)(C)C + [OH]; 4.204
N-H: CC(C)(C)CNC(=O)[N]CCO + [H]; 4.375
N-H: CC(C)(C)C[N]C(=O)NCCO + [H]; 4.402
C-H: [CH2]C(C)(C)CNC(=O)NCCO + [H]; 4.404
O-H: CC(C)(C)CNC(=O)NCC[O] + [H]; 4.568